**Calculated geometry (gas phase, Å, at the energy minimum)**

C#C[C@@H](C=C)N/C=C/C1CC1, C10H13N

24
C10H13N
H -2.16 -0.48 -2.47
H 0.46 -2.03 -2.97
C 1.20 0.58 4.04
C -0.29 -0.02 -3.55
H 0.95 -0.89 1.20
H 1.26 0.35 5.09
H -0.83 0.42 -4.37
C -1.34 -0.20 0.05
C 0.46 -0.05 1.71
H 1.99 3.14 0.50
H -1.03 -2.06 -4.02
C 1.56 2.23 0.85
H 1.63 1.51 3.69
C -0.41 -1.50 -3.34
C -1.08 -0.55 -2.39
C 0.62 -0.27 3.19
H 0.52 -0.44 -0.91
H -1.51 0.50 1.93
H -2.42 -0.13 -0.09
N -0.96 -0.15 1.39
H 0.18 -1.19 3.55
H 0.66 0.45 -3.32
C 1.09 1.19 1.24
C -0.56 -0.40 -1.02

Rotational constants (GHz): 2.468, 0.497, 0.448

COC(=O)[C@@]1(CCCc2nccnn2)CCCC[C@@H](C)N1, C15H24N4O2

45
C15H24N4O2
C 0.19 0.30 -2.34
H 0.60 -2.82 1.89
H -1.39 -0.58 3.01
H 1.15 1.98 -1.38
H 3.05 -4.53 -0.60
C -3.80 2.31 -0.71
H -3.78 2.30 -1.80
H -1.51 2.06 2.28
H -0.53 -0.46 -2.04
H -1.09 -2.59 1.41
H 1.14 1.08 3.43
C 1.31 -0.37 -3.15
H 1.53 0.43 -0.66
O -2.70 1.56 -0.19
H 0.17 -1.13 3.58
C -0.43 2.12 2.43
C 0.06 -0.77 1.46
N 2.84 -1.46 -1.63
N 3.28 -2.53 -0.96
C 2.67 -3.69 -1.16
H 2.14 0.33 -3.28
H -3.75 3.34 -0.36
H 1.09 -4.74 -2.20
H 0.93 -0.66 -4.12
C 0.72 1.01 -1.10
O -1.36 2.95 -1.33
H 1.33 1.85 1.23
N -0.78 -0.07 0.49
C 1.59 -3.80 -2.03
C 1.80 -1.60 -2.46
H -1.73 -0.00 0.84
C -0.32 1.22 0.00
C 0.05 1.00 3.35
C 0.29 2.15 1.08
N 1.14 -2.74 -2.69
H -4.69 1.82 -0.33
H 1.10 -0.48 1.27
C -1.49 2.00 -0.59
C -0.31 -0.42 2.90
H -0.35 1.16 4.35
H -0.33 1.02 -2.97
H 0.19 -2.51 0.20
H -0.25 3.07 2.94
H 0.32 3.16 0.67
C -0.06 -2.27 1.23

Rotational constants (GHz): 0.459, 0.219, 0.179